Enthalpies of isomers, computed (gas phase, 298.15 K, ±0.9 kJ/mol)

C5H9NOS

| isomer | relative enthalpy (kJ/mol) |
| --- | --- |
| C1C[C@H]2SCO[C@H]2N1 | 0 |
| C1C[C@H]2SCO[C@@H]2N1 | 64 |

C8H14N2O2Si

| isomer | relative enthalpy (kJ/mol) |
| --- | --- |
| C[Si](C)(C)CC(=O)O/N=C\CC#N | 0 |
| C[Si](C)(C)CC(=O)O/N=C/CC#N | 0 |